Reaction energies, calculated (isolated molecules, 298.15 K, ±0.8 kcal/mol)

reaction: type | ΔH (kcal/mol)
- C=CCC(=O)Nc1cccc(CN)c1 + Br ⇌ NCc1cccc(NC(=O)CCCBr)c1: addition of hydrogen bromide to the C=C bond | -18.0